Conformers of COCN[C@H]1CC[C@H](B(O)O)[C@H](C)[C@@H]1N(C)c1ncc[nH]1 (computed, isolated molecules, atoms numbered as in the SMILES, hydrogens last, ±0.4 kJ/mol)

conformer: shape, energy above the lowest (kJ/mol)
- 1: C1-O2-C3-N4 -177°; O2-C3-N4-C5 64°; C3-N4-C5-C6 86°; C7-C8-B9-O10 -171°; C8-B9-O10-H34 -178°; N4 on C5 equatorial; B9 on C8 equatorial; C13 on C12 axial; N15 on C14 equatorial, 0.0
- 2: C1-O2-C3-N4 69°; O2-C3-N4-C5 94°; C3-N4-C5-C6 79°; C7-C8-B9-O10 0°; C8-B9-O10-H34 -1°; N4 on C5 equatorial; B9 on C8 equatorial; C13 on C12 axial; N15 on C14 equatorial, 1.4
- 3: C1-O2-C3-N4 174°; O2-C3-N4-C5 157°; C3-N4-C5-C6 60°; C7-C8-B9-O10 179°; C8-B9-O10-H34 0°; N4 on C5 equatorial; B9 on C8 equatorial; C13 on C12 axial; N15 on C14 equatorial, 13.9
- 4: C1-O2-C3-N4 -81°; O2-C3-N4-C5 162°; C3-N4-C5-C6 59°; C7-C8-B9-O10 8°; C8-B9-O10-H34 178°; N4 on C5 equatorial; B9 on C8 equatorial; C13 on C12 axial; N15 on C14 equatorial; hydrogen bond N4-H···N18 2.24 Å, 18.2
- 5: C1-O2-C3-N4 -179°; O2-C3-N4-C5 63°; C3-N4-C5-C6 85°; C7-C8-B9-O10 -20°; C8-B9-O10-H34 -179°, 28.1